## Calculated tautomeric equilibria (gas phase, 298.15 K, from a machine-learned potential, ±0.5 kcal/mol)

| tautomer A | tautomer B | ΔH (A to B) (kcal/mol) | ΔG (A to B) (kcal/mol) | B at equilibrium (%) |
| --- | --- | --- | --- | --- |
| COC(=O)CC(N)(C#N)CO | COC(O)=CC(N)(C#N)CO | 22.4 | 22.3 | <1 |